Electron affinities of radicals, calculated (gas phase, 298.15 K, machine-learned potential, ±2 kJ/mol):

radical	anion	electron affinity (kJ/mol)
COCOC(=O)[C](O)NC(C)=O	COCOC(=O)[C-](O)NC(C)=O	138.7
[CH2]C(=O)NC(O)C(=O)OCOC	[CH2-]C(=O)NC(O)C(=O)OCOC	215.0
[CH2]C(=O)C(=N)CC1CO1	[CH2-]C(=O)C(=N)CC1CO1	240.4
NC(=O)c1cc([O])no1	NC(=O)c1cc([O-])no1	299.7
COCOC(=O)C([O])NC(C)=O	COCOC(=O)C([O-])NC(C)=O	300.9
COCOC(=O)C(O)[N]C(C)=O	COCOC(=O)C(O)[N-]C(C)=O	323.3
[NH]C(=O)c1cc(O)no1	[NH-]C(=O)c1cc(O)no1	334.1